# Calculated geometry (isolated molecules, Å, at the energy minimum)

29
C12H16S
H 0.9988 0.1685 0.9518
C 0.3223 -1.5896 1.9793
H 2.5555 0.7786 -0.9357
C 1.8762 0.7402 -1.7764
S 0.9330 -1.5960 -0.6554
H -1.0857 0.5692 -0.3275
C 0.1219 -0.3887 -2.9831
H -1.7583 -0.9337 0.2904
C 0.1665 0.5968 -3.9646
C 0.3036 -0.6567 0.7734
H -0.9680 1.4928 1.9750
H 1.3329 -1.9655 2.1439
H -0.4982 0.5367 -4.8147
H 2.6027 2.5524 -2.6571
H 1.0821 2.4288 -4.6056
H 0.4895 -0.0610 3.4820
H -0.2049 -1.5618 4.0689
C -0.1966 -0.8728 3.2233
H -2.6102 1.0039 1.5972
H -1.9273 0.2404 3.8789
C -1.0928 -0.1004 0.5338
C 0.9770 -0.3221 -1.8842
H -0.5764 -1.2101 -3.0586
C -1.5893 -0.2967 2.9916
C 1.9050 1.7322 -2.7485
H -0.3137 -2.4535 1.7636
H -2.2944 -1.1170 2.8279
C -1.6035 0.6243 1.7767
C 1.0523 1.6608 -3.8463

Structure: c1ccc(SC2CCCCC2)cc1

45
C14H25N5O
N -0.9177 0.4644 -2.8118
H 2.4213 0.9434 3.1804
H -1.6730 0.1272 -4.6989
H -2.5667 -2.8391 0.6458
N 0.7287 2.5094 -0.4743
H 1.0862 -2.1210 1.0311
H -1.5079 -2.7786 -1.3991
H 2.8232 -1.2875 -0.4580
N 1.1742 3.0009 -1.6306
H -1.8244 1.8189 -4.1606
C 0.8485 -1.2725 0.3754
C -1.3846 1.8100 1.4787
C 0.6296 -0.0241 2.4921
H 1.7538 1.6660 1.7403
H -1.7083 0.3357 0.0079
H 3.7820 0.4151 1.1316
H -0.5910 2.3700 1.9750
H 0.3893 -1.1811 -1.7438
C 2.8702 -0.1360 1.3650
C -1.5247 -2.5245 0.6147
C -1.2812 -1.4041 1.6356
O -2.1847 0.1707 -2.2121
H -1.9824 1.3376 2.2574
H -0.9151 -3.3992 0.8756
H -0.2377 1.1795 -4.6323
H 0.8734 -0.9455 3.0301
C -0.1372 -0.4373 1.2224
H 1.0293 2.9430 0.3796
H -2.0173 2.5196 0.9479
C 0.2357 -1.8510 -0.8998
C 1.9399 0.7086 2.2295
C -0.2238 1.3887 -2.0134
H 0.7505 -2.7936 -1.1228
C -0.8410 0.7713 0.4913
H -0.0130 0.5520 3.1586
H -1.0408 -1.8679 2.5940
H 2.0289 0.2644 -0.5829
H -2.2006 -0.8366 1.7862
H 3.1699 -1.0183 1.9389
C 2.1810 -0.5868 0.0819
H -1.9961 -0.6503 -1.7112
C -1.1838 0.9333 -4.1612
N 0.5924 2.3164 -2.5787
C -0.1380 1.4742 -0.6334
N -1.2165 -2.0654 -0.7422

Structure: C[C@@H](c1[nH]nnc1N(C)O)[C@]12CCCC[C@@H]1CNCC2

28
C9H13N3O3
H 1.6976 -0.7927 1.1347
C -5.3266 -1.0059 -1.3460
H 3.3437 -0.6790 4.2220
C 2.1576 -0.2397 0.3150
C 2.4484 -1.1526 -0.8552
H 2.9283 2.3611 1.9389
H -0.4961 2.2258 -0.8236
C -0.8117 1.1985 -0.6742
N -3.0083 1.7605 -1.3944
C -2.8417 -0.4215 -0.8051
N -0.0057 0.2900 -0.2753
H 2.9261 -0.5931 -1.6594
O -4.2294 1.1238 -1.5670
C -2.1922 0.8366 -0.9432
H -6.1405 -0.5912 -0.7543
C 3.4046 0.4769 0.8098
H -5.1215 -2.0164 -1.0050
C -4.1084 -0.1726 -1.2120
H 4.1605 -0.2725 1.0392
H 3.1144 -1.9566 -0.5439
C 3.1371 1.3039 2.0269
H 1.5265 -1.5901 -1.2314
H -2.4191 -1.3452 -0.4577
O 3.3614 -0.5081 3.2784
H -5.6490 -1.0431 -2.3851
H 3.7785 1.1136 0.0078
N 3.1066 0.8755 3.2288
O 1.2588 0.8141 -0.0687

Structure: Cc1cc(/C=N/O[C@@H](C)C/C=N\O)no1